Binding of pairs of molecules (computed, isolated molecules, best geometry found, against the relaxed molecules far apart, from a machine-learned potential, ±0.004 eV):

pair,interaction energy (eV),closest contact
CCC1CCC1 with CBr (bromomethane),-0.076,H···H 2.50 Å
CS (methanethiol) with C1CO1 (ethylene oxide),-0.137,H···O 2.44 Å
C=C(C)CCF with C#N (hydrogen cyanide),-0.187,F···H 2.08 Å
C=COCSC with CN(C)C (trimethylamine),-0.193,H···H 2.40 Å
CC/C=C/Br with NC=O (formamide),-0.203,H···O 2.83 Å
COC=O (methyl formate) with O=CC=O (glyoxal),-0.233,H···O 2.46 Å